A distorted molecule, calculated positions (Å) and forces (eV/Å, ±0.009). Atoms in the order of the SMILES, hydrogens last

## CC(=O)C(=S)CC(N)=O

Energy above the relaxed shape: 0.639 eV

| atom | x (Å) | y (Å) | z (Å) | Fx (eV/Å) | Fy (eV/Å) | Fz (eV/Å) |
| --- | --- | --- | --- | --- | --- | --- |
| C1 | -1.724 | -1.935 | 0.008 | -0.950 | 0.370 | 0.970 |
| C2 | -0.343 | -1.448 | 0.170 | -1.581 | 1.956 | 1.975 |
| O3 | 0.592 | -1.925 | -0.354 | 2.638 | -1.169 | -1.411 |
| C4 | -0.077 | -0.244 | 1.165 | 1.487 | -0.505 | -2.761 |
| S5 | -0.743 | -0.154 | 2.578 | -0.935 | 0.168 | 1.872 |
| C6 | 1.020 | 0.714 | 0.621 | -2.340 | -0.694 | 1.383 |
| C7 | 0.444 | 1.332 | -0.642 | 3.733 | 0.763 | -0.765 |
| N8 | 1.350 | 2.232 | -1.176 | 1.087 | 1.220 | -0.834 |
| O9 | -0.542 | 1.033 | -1.241 | -1.778 | -0.505 | 0.030 |
| H10 | -1.744 | -2.816 | -0.618 | -0.078 | -0.062 | -0.022 |
| H11 | -2.153 | -2.109 | 1.019 | 0.234 | -0.143 | -0.668 |
| H12 | -2.316 | -1.115 | -0.403 | 0.007 | -0.149 | -0.180 |
| H13 | 1.148 | 1.501 | 1.379 | 0.307 | -0.318 | -0.297 |
| H14 | 1.914 | 0.112 | 0.464 | 0.034 | 0.305 | -0.303 |
| H15 | 2.338 | 2.378 | -0.762 | -2.717 | -0.323 | -1.155 |
| H16 | 1.081 | 2.658 | -2.121 | 0.851 | -0.913 | 2.168 |